# Computed conformers (isolated molecules, atoms numbered as in the SMILES, hydrogens last, from a machine-learned potential, ±0.4 kJ/mol)

## CCO[C@H]1Cc2ncccc2C[C@@H](S)[C@H]1Oc1ncn[nH]1

| conformer | shape | energy above the lowest (kJ/mol) |
| --- | --- | --- |
| 1 | C1-C2-O3-C4 179°; C2-O3-C4-C5 70°; C12-C13-S14-H36 77°; C13-C15-O16-C17 -71°; C15-O16-C17-N18 -9° | 0.00 |
| 2 | C1-C2-O3-C4 -179°; C2-O3-C4-C5 81°; C12-C13-S14-H36 71°; C13-C15-O16-C17 -128°; C15-O16-C17-N18 129°; hydrogen bond N21-H···O3 2.05 Å | 1.25 |
| 3 | C1-C2-O3-C4 178°; C2-O3-C4-C5 155°; C12-C13-S14-H36 -67°; C13-C15-O16-C17 -137°; C15-O16-C17-N18 14° | 6.55 |
| 4 | C1-C2-O3-C4 -83°; C2-O3-C4-C5 154°; C12-C13-S14-H36 164°; C13-C15-O16-C17 -123°; C15-O16-C17-N18 9° | 9.98 |
| 5 | C1-C2-O3-C4 -78°; C2-O3-C4-C5 132°; C12-C13-S14-H36 73°; C13-C15-O16-C17 -130°; C15-O16-C17-N18 120°; hydrogen bond N21-H···O3 2.07 Å | 11.23 |

## C[C@H]1C[C@H](S)[C@H](N(O)C(F)(F)F)[C@H](C(=O)CCN)C[C@@H]1C(F)(F)F

| conformer | shape | energy above the lowest (kJ/mol) |
| --- | --- | --- |
| 1 | C3-C4-S5-H32 -61°; C4-C6-N7-O8 -69°; C6-N7-O8-H34 56°; C6-N7-C9-F10 -72°; C6-C13-C14-O15 -53°; hydrogen bond N18-H···O8 2.22 Å | 0.00 |
| 2 | C3-C4-S5-H32 171°; C4-C6-N7-O8 -42°; C6-N7-O8-H34 -90°; C6-N7-C9-F10 -64°; C6-C13-C14-O15 47°; hydrogen bond O8-H···O15 1.82 Å | 7.81 |
| 3 | C3-C4-S5-H32 143°; C4-C6-N7-O8 180°; C6-N7-O8-H34 125°; C6-N7-C9-F10 173°; C6-C13-C14-O15 -131° | 15.30 |
| 4 | C3-C4-S5-H32 152°; C4-C6-N7-O8 177°; C6-N7-O8-H34 124°; C6-N7-C9-F10 52°; C6-C13-C14-O15 -125° | 15.31 |
| 5 | C3-C4-S5-H32 -55°; C4-C6-N7-O8 176°; C6-N7-O8-H34 128°; C6-N7-C9-F10 -72°; C6-C13-C14-O15 -128° | 17.30 |

## C[C@H]1C[C@H](S)[C@@H](N(O)C(F)(F)F)[C@H](C(=O)CCN)C[C@H]1C(F)(F)F

| conformer | shape | energy above the lowest (kJ/mol) |
| --- | --- | --- |
| 1 | C3-C4-S5-H32 -171°; C4-C6-N7-O8 84°; C6-N7-O8-H34 -131°; C6-N7-C9-F10 179°; C6-C13-C14-O15 -18° | 0.00 |
| 2 | C3-C4-S5-H32 53°; C4-C6-N7-O8 43°; C6-N7-O8-H34 133°; C6-N7-C9-F10 -177°; C6-C13-C14-O15 -40° | 3.92 |
| 3 | C3-C4-S5-H32 -75°; C4-C6-N7-O8 67°; C6-N7-O8-H34 -107°; C6-N7-C9-F10 -66°; C6-C13-C14-O15 -29° | 9.54 |
| 4 | C3-C4-S5-H32 179°; C4-C6-N7-O8 82°; C6-N7-O8-H34 -128°; C6-N7-C9-F10 -64°; C6-C13-C14-O15 -156° | 13.51 |
| 5 | C3-C4-S5-H32 180°; C4-C6-N7-O8 78°; C6-N7-O8-H34 -130°; C6-N7-C9-F10 177°; C6-C13-C14-O15 -8° | 16.83 |

## C[C@H]1C[C@H](S)[C@@H](N(O)C(F)(F)F)[C@@H](C(=O)CCN)C[C@@H]1C(F)(F)F

| conformer | shape | energy above the lowest (kJ/mol) |
| --- | --- | --- |
| 1 | C3-C4-S5-H32 -174°; C4-C6-N7-O8 89°; C6-N7-O8-H34 -123°; C6-N7-C9-F10 -64°; C6-C13-C14-O15 47° | 0.00 |
| 2 | C3-C4-S5-H32 -62°; C4-C6-N7-O8 -172°; C6-N7-O8-H34 -125°; C6-N7-C9-F10 75°; C6-C13-C14-O15 130° | 0.47 |
| 3 | C3-C4-S5-H32 177°; C4-C6-N7-O8 -7°; C6-N7-O8-H34 129°; C6-N7-C9-F10 66°; C6-C13-C14-O15 136° | 4.60 |
| 4 | C3-C4-S5-H32 -34°; C4-C6-N7-O8 9°; C6-N7-O8-H34 94°; C6-N7-C9-F10 71°; C6-C13-C14-O15 18°; hydrogen bond O8-H···O15 2.20 Å | 8.51 |
| 5 | C3-C4-S5-H32 -41°; C4-C6-N7-O8 84°; C6-N7-O8-H34 -124°; C6-N7-C9-F10 -69°; C6-C13-C14-O15 62° | 13.68 |

## COCN(C)C(=O)CCC(=O)O

| conformer | shape | energy above the lowest (kJ/mol) |
| --- | --- | --- |
| 1 | C1-O2-C3-N4 -69°; O2-C3-N4-C5 -62°; C3-N4-C6-O7 -169°; N4-C6-C8-C9 -171°; C6-C8-C9-C10 68° | 0.00 |
| 2 | C1-O2-C3-N4 72°; O2-C3-N4-C5 72°; C3-N4-C6-O7 4°; N4-C6-C8-C9 168°; C6-C8-C9-C10 -66° | 1.87 |
| 3 | C1-O2-C3-N4 72°; O2-C3-N4-C5 72°; C3-N4-C6-O7 3°; N4-C6-C8-C9 180°; C6-C8-C9-C10 -76°; hydrogen bond O12-H···O7 1.77 Å | 4.49 |
| 4 | C1-O2-C3-N4 -69°; O2-C3-N4-C5 -60°; C3-N4-C6-O7 -170°; N4-C6-C8-C9 173°; C6-C8-C9-C10 79°; hydrogen bond O12-H···O7 1.76 Å | 4.55 |
| 5 | C1-O2-C3-N4 177°; O2-C3-N4-C5 -78°; C3-N4-C6-O7 -166°; N4-C6-C8-C9 175°; C6-C8-C9-C10 -68° | 6.07 |

## O=C(Oc1cccnn1)[C@H]1C[C@H]2CCNC[C@H]21

| conformer | shape | energy above the lowest (kJ/mol) |
| --- | --- | --- |
| 1 | O1-C2-O3-C4 -6°; C2-O3-C4-C5 60°; O1-C2-C10-C11 6° | 0.00 |
| 2 | O1-C2-O3-C4 -4°; C2-O3-C4-C5 56°; O1-C2-C10-C11 2° | 0.02 |
| 3 | O1-C2-O3-C4 -8°; C2-O3-C4-C5 -48°; O1-C2-C10-C11 24° | 3.71 |
| 4 | O1-C2-O3-C4 -2°; C2-O3-C4-C5 62°; O1-C2-C10-C11 -143°; C11 on C12 axial; C10 on C17 axial | 4.49 |
| 5 | O1-C2-O3-C4 2°; C2-O3-C4-C5 -60°; O1-C2-C10-C11 -178° | 4.85 |